Calculated positions (Å) and forces (eV/Å, ±0.009), a distorted molecule. Atoms in the order of the SMILES, hydrogens last

# FC/C=C\[C@H]1C[C@H]1CCl

Energy above the relaxed shape: 9.483 eV

F1: at (0.186, 0.420, 3.631); force (-0.197, -0.017, -1.800)
C2: at (0.630, 0.349, 2.132); force (1.591, -6.518, 7.000)
C3: at (-0.175, 1.126, 1.408); force (4.411, 10.317, 17.070)
C4: at (-0.523, 0.987, 0.337); force (-12.562, -3.287, -18.883)
C5: at (-0.921, -0.496, -0.150); force (2.333, 5.514, -4.362)
C6: at (-1.483, -0.528, -1.642); force (1.288, -9.240, 4.977)
C7: at (0.081, -0.901, -1.100); force (0.058, -3.534, -3.963)
C8: at (1.008, 0.031, -1.770); force (7.191, -22.896, -1.415)
Cl9: at (2.699, -0.332, -0.471); force (-1.261, 0.813, -1.224)
H10: at (1.609, 0.629, 2.424); force (1.132, 0.385, -1.208)
H11: at (0.514, -0.776, 1.992); force (0.581, 1.479, -0.238)
H12: at (-0.251, 2.204, 2.059); force (0.084, -2.404, -2.145)
H13: at (-1.338, 1.710, -0.227); force (2.626, -1.223, 1.373)
H14: at (-1.345, -1.206, 0.397); force (-1.457, -2.370, 2.972)
H15: at (-1.502, 0.273, -2.196); force (-0.659, 3.967, -2.984)
H16: at (-2.014, -1.748, -1.873); force (1.365, 4.579, 0.313)
H17: at (0.379, -2.038, -1.239); force (-0.757, 2.541, 0.385)
H18: at (1.557, -0.258, -2.737); force (-1.346, 0.236, 1.660)
H19: at (0.831, 0.817, -1.679); force (-4.422, 21.659, 2.471)